# Computed proton affinities of N#CCC(=O)CCC(=O)c1ccc(Cl)cc1 (isolated molecules, 298.15 K, ±0.6 kcal/mol)

ion formed,atom,proton affinity (kcal/mol)
N#CCC(=O)CCC(=[OH+])c1ccc(Cl)cc1,O,208.2
[NH+]#CCC(=O)CCC(=O)c1ccc(Cl)cc1,N,195.7